# Computed enthalpies of homolysis (gas phase, 298.15 K, some bonds left out, from a machine-learned potential, ±0.5 kcal/mol)

## CP(C)N1C=CCC1

bond	radicals formed	enthalpy of homolysis (kcal/mol)
C-P	[CH3] + C[P]N1C=CCC1	70.3
N-P	C[P]C + C1=C[N]CC1	59.2
C-H	[CH2]P(C)N1C=CCC1 + [H]	97.3
C-H	CP(C)N1[C]=CCC1 + [H]	116.2
C-H	CP(C)N1C=[C]CC1 + [H]	117.5
C-H	CP(C)N1C=C[CH]C1 + [H]	80.4
C-H	CP(C)N1[CH]CC=C1 + [H]	88.8

## NCC1CCCC1CO

bond	radicals formed	enthalpy of homolysis (kcal/mol)
C-N	[NH2] + [CH2]C1CCCC1CO	89.6
C-C	[CH2]N + OCC1[CH]CCC1	83.2
C-C	NCC1[CH]CCC1 + [CH2]O	87.6
C-O	[CH2]C1CCCC1CN + [OH]	98.0
N-H	[NH]CC1CCCC1CO + [H]	100.9
C-H	N[CH]C1CCCC1CO + [H]	93.1
C-H	NC[C]1CCCC1CO + [H]	95.2
C-H	NCC1[CH]CCC1CO + [H]	96.4
C-H	NCC1C[CH]CC1CO + [H]	96.3
C-H	NCC1CC[CH]C1CO + [H]	96.4
C-H	NCC1CCC[C]1CO + [H]	96.4
C-H	NCC1CCCC1[CH]O + [H]	93.3
O-H	NCC1CCCC1C[O] + [H]	108.8

## O=Cc1cccnc1N[N+](=O)[O-]

bond	radicals formed	enthalpy of homolysis (kcal/mol)
C-C	[CH]=O + O=[N+]([O-])Nc1[c]cccn1	97.4
C-N	O=Cc1[c]nccc1 + [NH][N+](=O)[O-]	99.9
C-H	O=[C]c1cccnc1N[N+](=O)[O-] + [H]	91.6
C-H	O=Cc1[c]ccnc1N[N+](=O)[O-] + [H]	114.5
C-H	O=Cc1c[c]cnc1N[N+](=O)[O-] + [H]	114.6
C-H	O=Cc1cc[c]nc1N[N+](=O)[O-] + [H]	109.1
N-H	O=Cc1cccnc1[N][N+](=O)[O-] + [H]	92.9
N-N	[NH]c1ncccc1C=O + O=[N+][O-]	35.6

## CC(=O)C=CCC(=O)O

bond	radicals formed	enthalpy of homolysis (kcal/mol)
C-C	[CH3] + O=[C]C=CCC(=O)O	84.8
C-C	C[C]=O + [CH]=CCC(=O)O	96.5
C-C	[CH]=CC(C)=O + [CH2]C(=O)O	96.8
C-C	[CH2]C=CC(C)=O + O=[C]O	74.9
C-O	CC(=O)C=CC[C]=O + [OH]	109.5
C-H	[CH2]C(=O)C=CCC(=O)O + [H]	96.5
C-H	CC(=O)[C]=CCC(=O)O + [H]	110.0
C-H	CC(=O)C=[C]CC(=O)O + [H]	108.0
C-H	CC(=O)C=C[CH]C(=O)O + [H]	81.3
O-H	CC(=O)C=CCC([O])=O + [H]	110.6

## C=COCC(=C)OC

bond	radicals formed	enthalpy of homolysis (kcal/mol)
C-O	[CH]=C + C=C(C[O])OC	99.7
C-O	C=C[O] + [CH2]C(=C)OC	52.8
C-C	[CH2]OC=C + C=[C]OC	98.8
C-O	C=[C]COC=C + C[O]	100.9
C-O	C=COCC(=C)[O] + [CH3]	62.0
C-H	[CH]=COCC(=C)OC + [H]	112.9
C-H	C=[C]OCC(=C)OC + [H]	109.5
C-H	C=CO[CH]C(=C)OC + [H]	87.3
C-H	[CH]=C(COC=C)OC + [H]	113.5
C-H	[CH2]OC(=C)COC=C + [H]	98.0

## NC(=O)c1cc(F)ccn1

bond	radicals formed	enthalpy of homolysis (kcal/mol)
C-N	[NH2] + O=[C]c1cc(F)ccn1	105.6
C-C	N[C]=O + Fc1c[c]ncc1	100.1
C-F	NC(=O)c1c[c]ccn1 + [F]	126.2
C-H	NC(=O)c1[c]c(F)ccn1 + [H]	118.3
C-H	NC(=O)c1cc(F)[c]cn1 + [H]	116.5
C-H	NC(=O)c1cc(F)c[c]n1 + [H]	108.7

## CC(=O)Oc1cocc1C(F)(F)F

bond	radicals formed	enthalpy of homolysis (kcal/mol)
C-C	[CH3] + O=[C]Oc1cocc1C(F)(F)F	97.3
C-O	C[C]=O + [O]c1cocc1C(F)(F)F	74.3
C-O	CC([O])=O + FC(F)(F)c1[c]coc1	105.0
C-C	CC(=O)Oc1[c]coc1 + F[C](F)F	117.6
C-F	CC(=O)Oc1cocc1[C](F)F + [F]	121.7
C-H	[CH2]C(=O)Oc1cocc1C(F)(F)F + [H]	98.3
C-H	CC(=O)Oc1[c]occ1C(F)(F)F + [H]	121.7
C-H	CC(=O)Oc1co[c]c1C(F)(F)F + [H]	121.2

## FC(F)(F)OC1=CC1

bond	radicals formed	enthalpy of homolysis (kcal/mol)
C-F	[F] + F[C](F)OC1=CC1	127.9
C-O	[O]C(F)(F)F + [C]1=CC1	104.3
C-H	FC(F)(F)OC1=[C]C1 + [H]	114.1
C-H	FC(F)(F)OC1=C[CH]1 + [H]	94.9